Calculated reaction thermochemistry (gas phase, 298.15 K, ±2 kJ/mol)

{"reaction": "CC(C=O)C(C)(C)C + C#N (hydrogen cyanide) = CC(C(O)C#N)C(C)(C)C", "heat_of_reaction_kj_per_mol": -53}
{"reaction": "CC(C=O)C(C)(C)C + [H][H] (hydrogen) = CC(CO)C(C)(C)C", "heat_of_reaction_kj_per_mol": -67}
{"reaction": "CC(C=O)C(C)(C)C + O (water) = CC(C(O)O)C(C)(C)C", "heat_of_reaction_kj_per_mol": -23}
{"reaction": "CC(C=O)C(C)(C)C + OO (hydrogen peroxide) = CC(C(=O)O)C(C)(C)C + O (water)", "heat_of_reaction_kj_per_mol": -373}
{"reaction": "CC(C=O)C1CCC1 + OO (hydrogen peroxide) = CC(C(=O)O)C1CCC1 + O (water)", "heat_of_reaction_kj_per_mol": -371}
{"reaction": "CC(C=O)C1CCC1 + ClCl (chlorine) = CC(C=O)C1CC(Cl)C1 + Cl (hydrogen chloride)", "heat_of_reaction_kj_per_mol": -135}
{"reaction": "CC(C=O)C1CCC1 + O (water) = CC(C(O)O)C1CCC1", "heat_of_reaction_kj_per_mol": -30}
{"reaction": "CC(C=O)C1CCC1 + CN (methylamine) = CN=CC(C)C1CCC1 + O (water)", "heat_of_reaction_kj_per_mol": -22}
{"reaction": "CC(C=O)CBr + CO (methanol) = COC(O)C(C)CBr", "heat_of_reaction_kj_per_mol": -54}
{"reaction": "CC(C=O)CBr + N (ammonia) = CC(C=O)CN + Br (hydrogen bromide)", "heat_of_reaction_kj_per_mol": 17}
{"reaction": "CC(C=O)CBr + C (methane) = CC (ethane) + O=CCCBr", "heat_of_reaction_kj_per_mol": 17}
{"reaction": "CC(C=O)CBr + O (water) = CC(CBr)C(O)O", "heat_of_reaction_kj_per_mol": -34}
{"reaction": "CC(C=O)CC#N + CN (methylamine) = CN=CC(C)CC#N + O (water)", "heat_of_reaction_kj_per_mol": -25}
{"reaction": "CC(C=O)CC#N + ClCl (chlorine) = CC(Cl)(C=O)CC#N + Cl (hydrogen chloride)", "heat_of_reaction_kj_per_mol": -121}
{"reaction": "CC(C=O)CC#N + OO (hydrogen peroxide) = CC(CC#N)C(=O)O + O (water)", "heat_of_reaction_kj_per_mol": -369}
{"reaction": "CC(C=O)CC#N + O (water) = CC(CC#N)C(O)O", "heat_of_reaction_kj_per_mol": -34}
{"reaction": "CC(C=O)CC(N)=O + ClCl (chlorine) = CC(C=O)C(Cl)C(N)=O + Cl (hydrogen chloride)", "heat_of_reaction_kj_per_mol": -115}
{"reaction": "CC(C=O)CC(N)=O + [H][H] (hydrogen) = CC(CO)CC(N)=O", "heat_of_reaction_kj_per_mol": -75}
{"reaction": "CC(C=O)CC(N)=O + C (methane) = CC(C)C=O + CC(N)=O (acetamide)", "heat_of_reaction_kj_per_mol": 17}
{"reaction": "CC(C=O)CC(N)=O + O (water) = CC(CC(N)=O)C(O)O", "heat_of_reaction_kj_per_mol": -39}
{"reaction": "CC(C=O)CCC#N + CO (methanol) = COC(O)C(C)CCC#N", "heat_of_reaction_kj_per_mol": -46}
{"reaction": "CC(C=O)CCC#N + [H][H] (hydrogen) = CC(CO)CCC#N", "heat_of_reaction_kj_per_mol": -70}
{"reaction": "CC(C=O)CCC#N + C (methane) = CC=O (acetaldehyde) + CCCCC#N", "heat_of_reaction_kj_per_mol": 17}
{"reaction": "CC(C=O)CCC#N + NO (hydroxylamine) = CC(C=NO)CCC#N + O (water)", "heat_of_reaction_kj_per_mol": -52}